# Conformers, computed (isolated molecules, atoms numbered as in the SMILES, hydrogens last, ±0.1 kcal/mol)

## C1CSCC[C@H]2SCN[C@H]2C1

conformer	shape	ΔE (kcal/mol)
1	differs in other angles	0.00
2	differs in other angles	4.16
3	differs in other angles	4.25
4	differs in other angles	5.19
5	differs in other angles	7.84

## C1CSCC[C@H]2SCN[C@@H]2C1

conformer	shape	ΔE (kcal/mol)
1	differs in other angles	0.00
2	differs in other angles	1.20
3	differs in other angles	1.60
4	differs in other angles	2.05
5	differs in other angles	3.02

## NCN(C(=O)Nc1nnon1)[C@]1([N+](=O)[O-])CNC[C@H]1Cl

conformer	shape	ΔE (kcal/mol)
1	H21-N1-C2-N3 -60°; N1-C2-N3-C4 -59°; C2-N3-C4-O5 176°; N3-C4-N6-C7 -177°; C4-N6-C7-N8 52°; hydrogen bond N6-H···N1 1.96 Å	0.00
2	H21-N1-C2-N3 -173°; N1-C2-N3-C4 77°; C2-N3-C4-O5 149°; N3-C4-N6-C7 176°; C4-N6-C7-N8 171°; hydrogen bond N1-H···O15 2.25 Å; hydrogen bond N6-H···N1 1.94 Å	4.03
3	H21-N1-C2-N3 -179°; N1-C2-N3-C4 -78°; C2-N3-C4-O5 -162°; N3-C4-N6-C7 -180°; C4-N6-C7-N8 52°; hydrogen bond N6-H···N1 2.02 Å	4.74
4	H21-N1-C2-N3 -54°; N1-C2-N3-C4 91°; C2-N3-C4-O5 164°; N3-C4-N6-C7 179°; C4-N6-C7-N8 -170°	5.42
5	H21-N1-C2-N3 -65°; N1-C2-N3-C4 105°; C2-N3-C4-O5 162°; N3-C4-N6-C7 177°; C4-N6-C7-N8 55°	6.14

## NCN(C(=O)Nc1nnon1)[C@]1([N+](=O)[O-])CNC[C@@H]1Cl

conformer	shape	ΔE (kcal/mol)
1	H21-N1-C2-N3 179°; N1-C2-N3-C4 60°; C2-N3-C4-O5 -176°; N3-C4-N6-C7 178°; C4-N6-C7-N8 -53°; hydrogen bond N6-H···N1 1.99 Å	0.00
2	H21-N1-C2-N3 174°; N1-C2-N3-C4 -81°; C2-N3-C4-O5 -146°; N3-C4-N6-C7 -177°; C4-N6-C7-N8 -176°; hydrogen bond N6-H···N1 2.00 Å	0.29
3	H21-N1-C2-N3 71°; N1-C2-N3-C4 76°; C2-N3-C4-O5 153°; N3-C4-N6-C7 -180°; C4-N6-C7-N8 -47°; hydrogen bond N6-H···N1 1.96 Å	0.70
4	H21-N1-C2-N3 -69°; N1-C2-N3-C4 -59°; C2-N3-C4-O5 179°; N3-C4-N6-C7 -178°; C4-N6-C7-N8 54°; hydrogen bond N1-H···O15 2.26 Å; hydrogen bond N6-H···N1 1.93 Å	2.64
5	H21-N1-C2-N3 -69°; N1-C2-N3-C4 -81°; C2-N3-C4-O5 -150°; N3-C4-N6-C7 -179°; C4-N6-C7-N8 44°; hydrogen bond N6-H···N1 2.01 Å	2.64

## C=C[C@H](Br)S/C=C/c1ccc([N+](=O)[O-])cc1

conformer	shape	ΔE (kcal/mol)
1	C1-C2-C3-Br4 -116°; C2-C3-S5-C6 -179°; C3-S5-C6-C7 147°; C6-C7-C8-C9 -13°; C10-C11-N12-O13 179°	0.00
2	C1-C2-C3-Br4 -113°; C2-C3-S5-C6 60°; C3-S5-C6-C7 -148°; C6-C7-C8-C9 -170°; C10-C11-N12-O13 0°	0.21
3	C1-C2-C3-Br4 9°; C2-C3-S5-C6 60°; C3-S5-C6-C7 157°; C6-C7-C8-C9 -9°; C10-C11-N12-O13 0°	0.31
4	C1-C2-C3-Br4 -124°; C2-C3-S5-C6 -65°; C3-S5-C6-C7 -147°; C6-C7-C8-C9 13°; C10-C11-N12-O13 -1°	0.48

## C=C[C@H](Br)S/C=C\c1ccc([N+](=O)[O-])cc1

conformer	shape	ΔE (kcal/mol)
1	C1-C2-C3-Br4 -116°; C2-C3-S5-C6 -175°; C3-S5-C6-C7 166°; C6-C7-C8-C9 -158°; C10-C11-N12-O13 -180°	0.00
2	C1-C2-C3-Br4 3°; C2-C3-S5-C6 58°; C3-S5-C6-C7 -168°; C6-C7-C8-C9 159°; C10-C11-N12-O13 0°	0.22
3	C1-C2-C3-Br4 4°; C2-C3-S5-C6 59°; C3-S5-C6-C7 -166°; C6-C7-C8-C9 158°; C10-C11-N12-O13 -178°	0.22
4	C1-C2-C3-Br4 5°; C2-C3-S5-C6 58°; C3-S5-C6-C7 -162°; C6-C7-C8-C9 -24°; C10-C11-N12-O13 2°	0.25
5	C1-C2-C3-Br4 -114°; C2-C3-S5-C6 64°; C3-S5-C6-C7 -176°; C6-C7-C8-C9 18°; C10-C11-N12-O13 178°	0.69